**Calculated bond dissociation enthalpies of NC=CC[SiH3] (gas phase, 298.15 K, from a machine-learned potential, ±0.4 kcal/mol)**

bond	radicals formed	bond dissociation enthalpy (kcal/mol)
C-N	amino radical, [NH2] + [CH]=CC[SiH3]	102.0
C-C	[CH]=CN + [CH2][SiH3]	100.0
C-Si	[CH2]C=CN + [SiH3]	69.2
N-H	[NH]C=CC[SiH3] + hydrogen atom, [H]	84.7
C-H	N[C]=CC[SiH3] + hydrogen atom, [H]	106.7
C-H	NC=[C]C[SiH3] + hydrogen atom, [H]	109.2
C-H	NC=C[CH][SiH3] + hydrogen atom, [H]	82.3
Si-H	NC=CC[SiH2] + hydrogen atom, [H]	91.4